## Bonds broken and formed (computed, gas phase, 298.15 K, bond dissociation enthalpies in kJ/mol, from a machine-learned potential, ±2 kJ/mol)

C=CC(N=C=O)Oc1ccccc1 + chloromethane (CCl) → methane (C) + C=CC(N=C=O)Oc1ccc(Cl)cc1: ΔH -18.5 kJ/mol
  broken: H-C in C=CC(N=C=O)Oc1ccccc1 476.0, C-Cl in chloromethane (CCl) 349.7
  formed: H-C in methane (C) 438.0, C-Cl in C=CC(N=C=O)Oc1ccc(Cl)cc1 406.2

C=CC(N=C=O)P(C)C + hydrogen chloride (Cl) → vinyl chloride (C=CCl) + CP(C)CN=C=O: ΔH 43.1 kJ/mol
  broken: C-C in C=CC(N=C=O)P(C)C 387.1, Cl-H in hydrogen chloride (Cl) 431.1
  formed: C-Cl in vinyl chloride (C=CCl) 396.0, C-H in CP(C)CN=C=O 379.1